# Geometry (computed, gas phase, Å, at the energy minimum)

## CN(C)[C@H]1CCCOCC1, C8H17NO

27
CN(C)[C@H]1CCCOCC1 C8H17NO
H 1.0461 -2.3007 -2.8140
N -1.1417 0.9417 1.0920
H 1.3920 0.3911 1.3394
H -0.0655 0.6107 2.9138
H -1.4847 -0.4204 2.6347
H -0.8041 -0.8109 -3.1374
C -0.6967 2.3115 0.9092
H 0.3216 2.4908 1.2857
H -1.1837 -1.9114 -1.8228
H 2.8258 -1.1828 -0.0832
C 1.0925 0.0234 0.3552
C -0.4413 -0.0311 0.2449
H -0.7777 -1.0133 0.5892
H 1.7172 -1.9039 1.0879
C 1.7678 -1.3310 0.1627
H -1.6936 1.2795 3.0675
C -0.5567 -1.0622 -2.1033
H -1.9573 0.3058 -1.2205
C -0.8807 0.1315 -1.2107
C 0.8842 -1.5418 -2.0486
H -1.3712 2.9762 1.4472
H 1.5890 -0.7249 -2.2390
H -0.4074 1.0252 -1.6275
C -1.0836 0.5822 2.4945
H -0.7271 2.5841 -0.1431
H 1.4765 0.7456 -0.3685
O 1.1605 -2.1649 -0.8056

Rotational constants (GHz): 2.290, 0.902, 0.764

## CN(C)[C@H]1CCCS1, C6H13NS

21
CN(C)[C@H]1CCCS1 C6H13NS
C -0.7476 0.1249 2.4538
H 0.6174 0.0858 -3.0100
C 0.6255 -1.6098 -1.6613
C 0.8880 1.1916 1.0760
H -1.7905 -0.1847 2.5059
H -0.1138 -0.7478 2.6635
C -0.7120 0.3952 -1.3180
S 0.0369 -1.8195 0.0457
H -0.0332 -2.1526 -2.3381
H 1.6277 0.3822 1.1279
H 1.0394 1.7511 0.1561
C 0.5836 -0.1156 -1.9388
H -1.5495 0.0510 -1.9262
H -1.9174 -0.4340 0.2788
H 1.0554 1.8707 1.9099
N -0.4774 0.7045 1.1500
C -0.8753 -0.1860 0.0897
H -0.7627 1.4825 -1.2705
H 1.4475 0.3626 -1.4796
H -0.5697 0.8724 3.2247
H 1.6279 -2.0247 -1.7394

Rotational constants (GHz): 2.720, 1.421, 1.174

## CN(C)[C@H]1CCCSC[C@H]1Sc1nnn[nH]1, C9H17N5S2

33
CN(C)[C@H]1CCCSC[C@H]1Sc1nnn[nH]1 C9H17N5S2
H -0.8399 3.1577 -1.2151
H 0.5898 2.3763 1.3691
C 0.6369 0.9200 -0.2173
S -2.3316 2.2039 0.3700
H 1.2371 -0.3455 2.8498
H 1.4019 -1.8298 -0.7415
N 1.4410 -0.8956 -3.6784
H -0.5232 0.4340 1.5193
H 2.3301 -0.0978 1.4784
C -1.5195 -0.4659 -0.0858
C 1.6626 -0.8116 1.9505
N 2.1108 -1.2781 -2.6346
H -0.9213 -2.7038 1.0962
H -0.8684 4.0293 0.3123
C -0.8033 3.0361 -0.1312
C -2.2389 0.7412 -0.6935
N 0.1036 -0.9800 -3.4577
H -0.7355 -1.7607 2.5992
C 0.4953 2.3580 0.2807
S -1.4788 -1.7992 -1.3492
H 2.2506 -1.6747 2.2543
H -3.2644 0.4549 -0.9199
H 0.4498 -3.0004 2.1569
H 1.6864 0.6378 -0.1802
C -0.2047 -2.2283 1.7578
N 0.6110 -1.2540 1.0304
C -0.1956 -0.0871 0.6060
H -2.1774 -0.9081 0.6644
H 1.3167 2.9555 -0.1219
H -1.7767 1.0329 -1.6366
N 1.2065 -1.6542 -1.7295
C -0.0203 -1.4416 -2.2285
H 0.3693 0.8789 -1.2742

Rotational constants (GHz): 0.556, 0.365, 0.328